Calculated electron affinities of radicals (isolated molecules, 298.15 K, machine-learned potential, ±0.02 eV):

radical: anion; electron affinity (eV)
CC(=O)[CH]OCC=O: CC(=O)[CH-]OCC=O; 1.799
CC(=O)CO[CH]C=O: CC(=O)CO[CH-]C=O; 1.878
NCC=C([O])CN: NCC=C([O-])CN; 2.151
O=C([CH]S)NC[N+](=O)[O-]: O=C([CH-]S)NC[N+](=O)[O-]; 2.169
[NH]C(CC(F)F)N=O: [NH-]C(CC(F)F)N=O; 2.232
C=C[C]1C(=O)NC1Cl: C=C[C-]1C(=O)NC1Cl; 2.268
[CH2]C(=O)COCC=O: [CH2-]C(=O)COCC=O; 2.281
O=C(C[S])NC[N+](=O)[O-]: O=C(C[S-])NC[N+](=O)[O-]; 2.991
O=C(CS)[N]C[N+](=O)[O-]: O=C(CS)[N-]C[N+](=O)[O-]; 3.794